# Reaction enthalpies from bond strengths (calculated, gas phase, 298.15 K, bond dissociation enthalpies in kJ/mol, from a machine-learned potential, ±2 kJ/mol)

CC(=O)CSCNC(C)=O + Cl (hydrogen chloride) → CC(=O)CSC(Cl)NC(C)=O + [H][H] (hydrogen)
Broken: C-H in CC(=O)CSCNC(C)=O 383.5, Cl-H in Cl (hydrogen chloride) 431.1
Formed: C-Cl in CC(=O)CSC(Cl)NC(C)=O 312.8, H-H in [H][H] (hydrogen) 435.4
ΔH = 814.6 - 748.2 = 66.4 kJ/mol

O=CC1CCCC(C2CC2)C1 + ClCl (chlorine) → ClC1CC1 (chlorocyclopropane) + O=CC1CCCC(Cl)C1
Broken: C-C in O=CC1CCCC(C2CC2)C1 411.8, Cl-Cl in ClCl (chlorine) 242.0
Formed: C-Cl in ClC1CC1 (chlorocyclopropane) 383.8, C-Cl in O=CC1CCCC(Cl)C1 359.6
ΔH = 653.8 - 743.4 = -89.6 kJ/mol